**Electron affinities of radicals (computed, isolated molecules, 298.15 K, from a machine-learned potential, ±0.8 kcal/mol)**

| radical | anion | electron affinity (kcal/mol) |
| --- | --- | --- |
| [NH]c1c(OC(F)(F)F)nnn1C#Cc1cccc2ncncc12 | [NH-]c1c(OC(F)(F)F)nnn1C#Cc1cccc2ncncc12 | 69.4 |